Bond strengths, computed (gas phase, 298.15 K, ±0.02 eV)

**COC(=O)c1cc(=O)[nH]c(=O)[nH]1**

| bond | radicals formed | bond dissociation enthalpy (eV) |
| --- | --- | --- |
| C-O | methyl radical ([CH3]) + [O]C(=O)c1cc(=O)[nH]c(=O)[nH]1 | 4.015 |
| C-H | [CH2]OC(=O)c1cc(=O)[nH]c(=O)[nH]1 + hydrogen atom ([H]) | 4.342 |
| C-O | methoxy radical (C[O]) + O=[C]c1cc(=O)[nH]c(=O)[nH]1 | 4.490 |
| N-H | COC(=O)C1=CC(=O)NC(=O)[N]1 + hydrogen atom ([H]) | 4.558 |
| C-C | CO[C]=O + O=c1c[c][nH]c(=O)[nH]1 | 4.671 |
| C-H | COC(=O)c1[c]c(=O)[nH]c(=O)[nH]1 + hydrogen atom ([H]) | 5.220 |
| N-H | COC(=O)C1=CC(=O)[N]C(=O)N1 + hydrogen atom ([H]) | 5.318 |

**COc1ccc(-c2cc(=O)[nH]c(=O)[nH]2)cc1**

| bond | radicals formed | bond dissociation enthalpy (eV) |
| --- | --- | --- |
| C-O | methyl radical ([CH3]) + [O]c1ccc(-c2cc(=O)[nH]c(=O)[nH]2)cc1 | 2.877 |
| C-H | [CH2]Oc1ccc(-c2cc(=O)[nH]c(=O)[nH]2)cc1 + hydrogen atom ([H]) | 4.260 |
| N-H | COc1ccc(C2=CC(=O)NC(=O)[N]2)cc1 + hydrogen atom ([H]) | 4.329 |
| C-O | methoxy radical (C[O]) + O=c1cc(-c2cc[c]cc2)[nH]c(=O)[nH]1 | 4.469 |
| C-H | COc1c[c]c(-c2cc(=O)[nH]c(=O)[nH]2)cc1 + hydrogen atom ([H]) | 4.857 |
| C-H | COc1[c]cc(-c2cc(=O)[nH]c(=O)[nH]2)cc1 + hydrogen atom ([H]) | 4.902 |
| C-H | COc1ccc(-c2[c]c(=O)[nH]c(=O)[nH]2)cc1 + hydrogen atom ([H]) | 5.167 |
| N-H | COc1ccc(C2=CC(=O)[N]C(=O)N2)cc1 + hydrogen atom ([H]) | 5.259 |
| C-C | COc1cc[c]cc1 + O=c1c[c][nH]c(=O)[nH]1 | 5.292 |

**CP(C)c1cc(=O)[nH]c(=O)[nH]1**

| bond | radicals formed | bond dissociation enthalpy (eV) |
| --- | --- | --- |
| C-P | methyl radical ([CH3]) + C[P]c1cc(=O)[nH]c(=O)[nH]1 | 3.088 |
| C-P | C[P]C + O=c1c[c][nH]c(=O)[nH]1 | 3.791 |
| C-H | [CH2]P(C)c1cc(=O)[nH]c(=O)[nH]1 + hydrogen atom ([H]) | 4.231 |
| N-H | CP(C)C1=CC(=O)NC(=O)[N]1 + hydrogen atom ([H]) | 4.363 |
| C-H | CP(C)c1[c]c(=O)[nH]c(=O)[nH]1 + hydrogen atom ([H]) | 5.113 |
| N-H | CP(C)C1=CC(=O)[N]C(=O)N1 + hydrogen atom ([H]) | 5.276 |

**CS(=O)(=O)c1cc(=O)[nH]c(=O)[nH]1**

| bond | radicals formed | bond dissociation enthalpy (eV) |
| --- | --- | --- |
| C-S | methyl radical ([CH3]) + O=c1cc([S](=O)=O)[nH]c(=O)[nH]1 | 3.201 |
| C-S | C[S](=O)=O + O=c1c[c][nH]c(=O)[nH]1 | 3.420 |
| N-H | CS(=O)(=O)C1=CC(=O)NC(=O)[N]1 + hydrogen atom ([H]) | 4.392 |
| C-H | [CH2]S(=O)(=O)c1cc(=O)[nH]c(=O)[nH]1 + hydrogen atom ([H]) | 4.532 |
| C-H | CS(=O)(=O)c1[c]c(=O)[nH]c(=O)[nH]1 + hydrogen atom ([H]) | 5.233 |
| N-H | CS(=O)(=O)C1=CC(=O)[N]C(=O)N1 + hydrogen atom ([H]) | 5.318 |

**CS(=O)c1cc(=O)[nH]c(=O)[nH]1**

| bond | radicals formed | bond dissociation enthalpy (eV) |
| --- | --- | --- |
| C-S | methyl radical ([CH3]) + O=[S]c1cc(=O)[nH]c(=O)[nH]1 | 2.253 |
| C-S | C[S]=O + O=c1c[c][nH]c(=O)[nH]1 | 2.851 |
| N-H | CS(=O)C1=CC(=O)NC(=O)[N]1 + hydrogen atom ([H]) | 4.367 |
| C-H | [CH2]S(=O)c1cc(=O)[nH]c(=O)[nH]1 + hydrogen atom ([H]) | 4.470 |
| C-H | CS(=O)c1[c]c(=O)[nH]c(=O)[nH]1 + hydrogen atom ([H]) | 5.179 |
| N-H | CS(=O)C1=CC(=O)[N]C(=O)N1 + hydrogen atom ([H]) | 5.316 |

**CSc1cc(=O)[nH]c(=O)[nH]1**

| bond | radicals formed | bond dissociation enthalpy (eV) |
| --- | --- | --- |
| C-S | methyl radical ([CH3]) + O=c1cc([S])[nH]c(=O)[nH]1 | 2.990 |
| C-S | C[S] + O=c1c[c][nH]c(=O)[nH]1 | 3.846 |
| C-H | [CH2]Sc1cc(=O)[nH]c(=O)[nH]1 + hydrogen atom ([H]) | 4.185 |
| N-H | CSC1=CC(=O)NC(=O)[N]1 + hydrogen atom ([H]) | 4.353 |
| C-H | CSc1[c]c(=O)[nH]c(=O)[nH]1 + hydrogen atom ([H]) | 5.154 |
| N-H | CSC1=CC(=O)[N]C(=O)N1 + hydrogen atom ([H]) | 5.269 |